## Enthalpies of isomers, calculated (gas phase, 298.15 K)

### C6H12OSi (±0.008 eV)

isomer: relative enthalpy (eV)
C=C(/C=C/[SiH3])COC: 0.000
C=C(/C=C\[SiH3])COC: 0.091

### C11H14O (±0.01 eV)

C=C(C)[C@H]1CC[C@@H](C#CC)C1=O: 0.000
C=C(C)[C@H]1CC[C@H](C#CC)C1=O: 0.009

### C5H6N2O3 (±0.02 eV)

COc1cn(C(=O)O)cn1: 0.000
OCc1ocnc1/C=N/O: 2.149
O/N=C/OCc1cnco1: 2.571
C[C@H](c1cnco1)[N+](=O)[O-]: 3.137

### C9H11NO3 (±0.01 eV)

C=C/C=C(/C(=O)[N+](=O)[O-])C1CCC1: 0.000
C=C/C=C(\C(=O)[N+](=O)[O-])C1CCC1: 0.004